A distorted molecule, calculated positions (Å) and forces (eV/Å, ±0.009). Atoms in the order of the SMILES, hydrogens last

C=C[C@@H](OC/C=C\C)c1ccc(C)cc1

Energy above the relaxed shape: 0.72 eV

Positions:
C1 -2.49 2.46 2.09
C2 -2.14 1.96 0.91
C3 -0.79 1.46 0.51
O4 0.08 1.63 1.64
C5 1.37 1.32 1.39
C6 2.05 2.26 0.35
C7 2.72 1.91 -0.78
C8 2.97 0.51 -1.23
C9 -0.84 0.01 0.09
C10 -1.16 -0.96 0.99
C11 -1.18 -2.35 0.55
C12 -0.88 -2.67 -0.74
C13 -1.00 -4.10 -1.18
C14 -0.63 -1.64 -1.65
C15 -0.56 -0.32 -1.20
H16 -3.51 2.73 2.29
H17 -1.76 2.48 2.88
H18 -2.89 1.88 0.10
H19 -0.42 2.08 -0.35
H20 1.55 0.30 1.07
H21 1.92 1.47 2.36
H22 1.93 3.25 0.58
H23 3.09 2.67 -1.36
H24 2.68 0.40 -2.26
H25 2.46 -0.27 -0.66
H26 4.04 0.26 -1.15
H27 -1.34 -0.72 2.00
H28 -1.39 -3.07 1.30
H29 -2.00 -4.41 -1.36
H30 -0.57 -4.75 -0.41
H31 -0.49 -4.26 -2.08
H32 -0.42 -1.88 -2.66
H33 -0.29 0.45 -1.97

Forces:
C1 0.31 -0.54 0.01
C2 -0.91 0.16 -0.67
C3 0.67 0.48 0.17
O4 -2.22 0.55 -0.07
C5 3.50 0.53 -0.53
C6 0.24 -2.88 -0.96
C7 -2.04 -2.11 3.36
C8 0.66 -0.25 0.12
C9 -0.08 1.17 0.37
C10 0.22 -3.22 -1.42
C11 0.23 3.35 1.41
C12 -0.84 -0.54 -0.57
C13 0.59 0.31 1.14
C14 0.20 0.48 1.36
C15 0.37 -0.04 -2.64
H16 0.02 0.16 -0.01
H17 -0.07 0.22 0.13
H18 0.34 0.03 0.39
H19 -0.17 -0.49 0.65
H20 -0.24 -0.40 0.09
H21 -0.43 -0.21 -0.65
H22 -0.23 2.48 0.44
H23 1.10 2.03 -1.64
H24 0.01 -0.13 -0.34
H25 -0.15 0.34 0.01
H26 -0.33 0.17 -0.19
H27 -0.32 0.28 1.11
H28 -0.17 -0.72 0.31
H29 -1.07 -0.08 0.08
H30 -0.06 -0.05 -0.16
H31 0.95 -0.28 -1.24
H32 0.22 -0.16 -1.09
H33 -0.31 -0.63 1.02

Bond to hydrogen, length, relaxed length, force on H away from its neighbour:
C1–H16 1.07 1.08 0.02
C1–H17 1.08 1.07 0.05
C2–H18 1.11 1.09 -0.52
C3–H19 1.12 1.10 -0.82
C5–H20 1.08 1.10 0.31
C5–H21 1.13 1.09 -0.80
C6–H22 1.02 1.09 2.52
C7–H23 1.03 1.09 2.83
C8–H24 1.08 1.09 0.34
C8–H25 1.09 1.09 -0.17
C8–H26 1.10 1.09 -0.37
C10–H27 1.05 1.08 1.18
C11–H28 1.06 1.09 0.74
C13–H29 1.06 1.09 1.02
C13–H30 1.10 1.09 -0.11
C13–H31 1.05 1.08 1.57
C14–H32 1.06 1.09 1.12
C15–H33 1.12 1.08 -1.21